**Calculated bond strengths (gas phase, 298.15 K, machine-learned potential, ±0.5 kcal/mol)**

Oc1ncc(Cl)nn1

bond	radicals formed	bond dissociation enthalpy (kcal/mol)
C-O	[OH] (hydroxyl radical) + Clc1cn[c]nn1	119.0
C-H	Oc1n[c]c(Cl)nn1 + [H] (hydrogen atom)	107.0
O-H	[O]c1ncc(Cl)nn1 + [H] (hydrogen atom)	102.5
C-Cl	Oc1nc[c]nn1 + [Cl] (chlorine atom)	93.1

NC=CC=CC(N)=O

bond	radicals formed	bond dissociation enthalpy (kcal/mol)
C-C	[CH]=CN + [CH]=CC(N)=O	120.5
C-H	NC=CC=[C]C(N)=O + [H] (hydrogen atom)	111.2
N-H	[NH]C(=O)C=CC=CN + [H] (hydrogen atom)	110.2
C-H	N[C]=CC=CC(N)=O + [H] (hydrogen atom)	108.4
C-N	[NH2] (amino radical) + [CH]=CC=CC(N)=O	105.4
C-H	NC=[C]C=CC(N)=O + [H] (hydrogen atom)	104.7
C-C	[CH]=CC=CN + N[C]=O	102.3
C-H	NC=C[C]=CC(N)=O + [H] (hydrogen atom)	99.5
C-N	NC=CC=C[C]=O + [NH2] (amino radical)	96.5
N-H	[NH]C=CC=CC(N)=O + [H] (hydrogen atom)	82.2

CC1CCC=C1CCO

bond	radicals formed	bond dissociation enthalpy (kcal/mol)
C-H	CC1CC[C]=C1CCO + [H] (hydrogen atom)	113.1
C-C	CC1[C]=CCC1 + [CH2]CO	106.2
O-H	CC1CCC=C1CC[O] + [H] (hydrogen atom)	106.0
C-H	[CH2]C1CCC=C1CCO + [H] (hydrogen atom)	101.6
C-H	CC1[CH]CC=C1CCO + [H] (hydrogen atom)	97.0
C-O	[CH2]CC1=CCCC1C + [OH] (hydroxyl radical)	95.5
C-H	CC1CCC=C1C[CH]O + [H] (hydrogen atom)	94.6
C-H	CC1CCC=C1[CH]CO + [H] (hydrogen atom)	86.8
C-H	CC1C[CH]C=C1CCO + [H] (hydrogen atom)	84.7
C-H	C[C]1CCC=C1CCO + [H] (hydrogen atom)	82.7
C-C	[CH3] (methyl radical) + OCCC1=CCC[CH]1	74.6
C-C	[CH2]C1=CCCC1C + [CH2]O	73.2

CSCC(Cl)C(F)F

bond	radicals formed	bond dissociation enthalpy (kcal/mol)
C-F	CSCC(Cl)[CH]F + [F] (fluorine atom)	117.7
C-H	CSCC(Cl)[C](F)F + [H] (hydrogen atom)	100.1
C-H	CSC[C](Cl)C(F)F + [H] (hydrogen atom)	95.8
C-H	[CH2]SCC(Cl)C(F)F + [H] (hydrogen atom)	94.0
C-H	CS[CH]C(Cl)C(F)F + [H] (hydrogen atom)	91.1
C-C	CSC[CH]Cl + F[CH]F	89.1
C-Cl	CSC[CH]C(F)F + [Cl] (chlorine atom)	81.8
C-C	[CH2]SC + FC(F)[CH]Cl	80.8
C-S	[CH3] (methyl radical) + FC(F)C(Cl)C[S]	73.7
C-S	C[S] + [CH2]C(Cl)C(F)F	72.0

[N-]=[N+]=NCCC1CCC1

bond	radicals formed	bond dissociation enthalpy (kcal/mol)
C-H	[N-]=[N+]=NCCC1[CH]CC1 + [H] (hydrogen atom)	100.5
C-H	[N-]=[N+]=NCCC1C[CH]C1 + [H] (hydrogen atom)	100.1
C-H	[N-]=[N+]=NCC[C]1CCC1 + [H] (hydrogen atom)	98.5
C-H	[N-]=[N+]=NC[CH]C1CCC1 + [H] (hydrogen atom)	98.5
C-C	[CH2]CN=[N+]=[N-] + [CH]1CCC1	91.5
C-H	[N-]=[N+]=N[CH]CC1CCC1 + [H] (hydrogen atom)	90.9
C-C	[CH2]N=[N+]=[N-] + [CH2]C1CCC1	80.8
C-N	[N]=[N+]=[N-] + [CH2]CC1CCC1	72.7

CC(C)C1CCCC1C

bond	radicals formed	bond dissociation enthalpy (kcal/mol)
C-H	[CH2]C(C)C1CCCC1C + [H] (hydrogen atom)	101.8
C-H	[CH2]C1CCCC1C(C)C + [H] (hydrogen atom)	101.5
C-H	CC(C)C1[CH]CCC1C + [H] (hydrogen atom)	97.5
C-H	CC(C)C1CC[CH]C1C + [H] (hydrogen atom)	97.5
C-H	CC(C)C1C[CH]CC1C + [H] (hydrogen atom)	96.8
C-H	C[C](C)C1CCCC1C + [H] (hydrogen atom)	96.4
C-H	CC(C)[C]1CCCC1C + [H] (hydrogen atom)	96.0
C-H	C[C]1CCCC1C(C)C + [H] (hydrogen atom)	95.0
C-C	[CH3] (methyl radical) + C[CH]C1CCCC1C	87.5
C-C	CC(C)C1[CH]CCC1 + [CH3] (methyl radical)	86.1
C-C	C[CH]C (isopropyl radical) + CC1[CH]CCC1	84.0

CSc1cscc1C=O

bond	radicals formed	bond dissociation enthalpy (kcal/mol)
C-H	CSc1[c]scc1C=O + [H] (hydrogen atom)	117.3
C-H	CSc1cs[c]c1C=O + [H] (hydrogen atom)	117.3
C-C	CSc1[c]csc1 + [CH]=O (formyl radical)	100.9
C-H	[CH2]Sc1cscc1C=O + [H] (hydrogen atom)	94.1
C-H	CSc1cscc1[C]=O + [H] (hydrogen atom)	90.1
C-S	C[S] + O=Cc1[c]csc1	88.3
C-S	[CH3] (methyl radical) + O=Cc1cscc1[S]	65.4